**Ladder of single atoms of S and Zn, Zn8S9, calculated**

Start (Å):
S 0.03 0.06 -0.00
Zn -0.13 1.92 0.06
S 0.01 3.88 -0.06
Zn 0.03 5.87 -0.02
S -0.01 7.61 -0.12
Zn 0.08 9.66 -0.08
S -0.01 11.62 -0.14
Zn 4.02 -0.06 0.05
S 4.09 1.87 -0.04
Zn 4.02 3.84 -0.03
S 4.02 5.90 0.03
Zn 4.07 7.66 -0.01
S 4.01 9.74 0.08
Zn 4.07 11.59 0.01
S 2.04 2.12 -0.09
Zn 1.93 6.14 0.10
S 2.09 9.79 -0.01

Relaxed: Zn8S9
Energy released: 24.6 eV, ±2%